Conformers (calculated, isolated molecules, atoms numbered as in the SMILES, hydrogens last, from a machine-learned potential, ±0.4 kJ/mol):

C/C(=C/CCO)CC#N:

conformer	shape	energy above the lowest (kJ/mol)
1	C2-C3-C4-C5 91°; C3-C4-C5-O6 -66°; C4-C5-O6-H18 74°; C1-C2-C7-C8 64°	0.00
2	C2-C3-C4-C5 -97°; C3-C4-C5-O6 62°; C4-C5-O6-H18 -63°; C1-C2-C7-C8 69°	0.87
3	C2-C3-C4-C5 -92°; C3-C4-C5-O6 69°; C4-C5-O6-H18 -177°; C1-C2-C7-C8 62°	2.62
4	C2-C3-C4-C5 89°; C3-C4-C5-O6 177°; C4-C5-O6-H18 178°; C1-C2-C7-C8 65°	5.83
5	C2-C3-C4-C5 119°; C3-C4-C5-O6 63°; C4-C5-O6-H18 -176°; C1-C2-C7-C8 69°	6.57

C/C(=C\CCO)CC#N:

conformer	shape	energy above the lowest (kJ/mol)
1	C2-C3-C4-C5 -98°; C3-C4-C5-O6 64°; C4-C5-O6-H18 -61°; C1-C2-C7-C8 64°	0.00
2	C2-C3-C4-C5 104°; C3-C4-C5-O6 -63°; C4-C5-O6-H18 55°; C1-C2-C7-C8 60°	1.14
3	C2-C3-C4-C5 118°; C3-C4-C5-O6 62°; C4-C5-O6-H18 -175°; C1-C2-C7-C8 -61°	4.47
4	C2-C3-C4-C5 105°; C3-C4-C5-O6 176°; C4-C5-O6-H18 -179°; C1-C2-C7-C8 179°	4.61
5	C2-C3-C4-C5 100°; C3-C4-C5-O6 61°; C4-C5-O6-H18 -66°; C1-C2-C7-C8 -178°	5.26

C[Si](C)(C)c1c(Cl)cc(/C(N)=N/O)c(F)c1O:

conformer	shape	energy above the lowest (kJ/mol)
1	C1-Si2-C5-C6 62°; C8-C9-C10-N11 152°; C9-C10-N11-H28 168°; C10-N12-O13-H30 177°; C14-C16-O17-H31 0°	0.00
2	C1-Si2-C5-C6 119°; C8-C9-C10-N11 -167°; C9-C10-N11-H28 167°; C10-N12-O13-H30 180°; C14-C16-O17-H31 1°	2.93
3	C1-Si2-C5-C6 -179°; C8-C9-C10-N11 -33°; C9-C10-N11-H28 -33°; C10-N12-O13-H30 -178°; C14-C16-O17-H31 1°	4.49
4	C1-Si2-C5-C6 147°; C8-C9-C10-N11 -32°; C9-C10-N11-H28 -169°; C10-N12-O13-H30 -179°; C14-C16-O17-H31 0°	8.80

CS(=O)(=O)[C@@H]1CO[C@@H](Cc2ccccc2)C1:

conformer	shape	energy above the lowest (kJ/mol)
1	C1-S2-C5-C6 -175°; O7-C8-C9-C10 68°; C8-C9-C10-C11 97°	0.00
2	C1-S2-C5-C6 -64°; O7-C8-C9-C10 65°; C8-C9-C10-C11 -79°	0.33
3	C1-S2-C5-C6 60°; O7-C8-C9-C10 60°; C8-C9-C10-C11 -80°	1.67
4	C1-S2-C5-C6 -174°; O7-C8-C9-C10 178°; C8-C9-C10-C11 70°	1.68
5	C1-S2-C5-C6 -173°; O7-C8-C9-C10 65°; C8-C9-C10-C11 102°	2.20